Calculated conformers of O=C(/C=C/[C@H](O)c1ccccc1)c1cccs1 (isolated molecules, atoms numbered as in the SMILES, hydrogens last, from a machine-learned potential, ±0.4 kJ/mol)

{"conformer": "1", "shape": "O1-C2-C3-C4 -1°; C3-C4-C5-O6 3°; C4-C5-O6-H21 -170°; C4-C5-C7-C8 -114°; O1-C2-C13-C14 -179°", "energy_above_the_lowest_kj_per_mol": 0.00}
{"conformer": "2", "shape": "O1-C2-C3-C4 0°; C3-C4-C5-O6 4°; C4-C5-O6-H21 -171°; C4-C5-C7-C8 -112°; O1-C2-C13-C14 2°", "energy_above_the_lowest_kj_per_mol": 2.94}
{"conformer": "3", "shape": "O1-C2-C3-C4 -1°; C3-C4-C5-O6 -122°; C4-C5-O6-H21 52°; C4-C5-C7-C8 -85°; O1-C2-C13-C14 -179°", "energy_above_the_lowest_kj_per_mol": 5.91}
{"conformer": "4", "shape": "O1-C2-C3-C4 -2°; C3-C4-C5-O6 -122°; C4-C5-O6-H21 55°; C4-C5-C7-C8 -60°; O1-C2-C13-C14 -180°", "energy_above_the_lowest_kj_per_mol": 6.08}